Computed enthalpies of isomers of C14H21ClN4O2 (isolated molecules, 298.15 K, from a machine-learned potential, ±0.013 eV)

isomer: relative enthalpy (eV)
CCN(C(=O)N[C@@H]1CCC[C@@H]1CCO)c1ccnc(Cl)n1: 0.000
CCN(C(=O)N[C@@H]1CCC[C@H]1CCO)c1ccnc(Cl)n1: 0.013